Conformers (calculated, gas phase, atoms numbered as in the SMILES, hydrogens last, ±0.4 kJ/mol)

O=[N+]([O-])[C@@H]1CCCC[C@H](C/C=C/c2ncon2)C1:

conformer  shape                                                                          energy above the lowest (kJ/mol)
1          O1-N2-C4-C5 58°; C8-C9-C10-C11 67°; C9-C10-C11-C12 -122°; C11-C12-C13-N14 -1°  0.00
2          O1-N2-C4-C5 70°; C8-C9-C10-C11 -69°; C9-C10-C11-C12 118°; C11-C12-C13-N14 0°   0.72
3          O1-N2-C4-C5 70°; C8-C9-C10-C11 57°; C9-C10-C11-C12 113°; C11-C12-C13-N14 0°    0.99
4          O1-N2-C4-C5 68°; C8-C9-C10-C11 -58°; C9-C10-C11-C12 113°; C11-C12-C13-N14 1°   1.50
5          O1-N2-C4-C5 58°; C8-C9-C10-C11 174°; C9-C10-C11-C12 -107°; C11-C12-C13-N14 0°  2.74

CN(C)NC(=S)Nc1ccc(C#N)cc1:

conformer  shape                                                                     energy above the lowest (kJ/mol)
1          C1-N2-N4-C5 139°; N2-N4-C5-S6 164°; N4-C5-N7-C8 -176°; C5-N7-C8-C9 4°     0.00
2          C1-N2-N4-C5 -95°; N2-N4-C5-S6 163°; N4-C5-N7-C8 -178°; C5-N7-C8-C9 -180°  0.09
3          C1-N2-N4-C5 118°; N2-N4-C5-S6 180°; N4-C5-N7-C8 180°; C5-N7-C8-C9 1°      0.95
4          C1-N2-N4-C5 -81°; N2-N4-C5-S6 145°; N4-C5-N7-C8 -28°; C5-N7-C8-C9 -26°    19.07
5          C1-N2-N4-C5 65°; N2-N4-C5-S6 -2°; N4-C5-N7-C8 -14°; C5-N7-C8-C9 -36°      31.44

CC(=O)C(=O)CCC(=O)c1cccs1:

conformer  shape                                                                                      energy above the lowest (kJ/mol)
1          C1-C2-C4-O5 24°; C2-C4-C6-C7 131°; C4-C6-C7-C8 -60°; C6-C7-C8-O9 10°; C7-C8-C10-C11 0°     0.00
2          C1-C2-C4-O5 30°; C2-C4-C6-C7 37°; C4-C6-C7-C8 46°; C6-C7-C8-O9 -15°; C7-C8-C10-C11 -2°     2.90
3          C1-C2-C4-O5 -24°; C2-C4-C6-C7 -132°; C4-C6-C7-C8 59°; C6-C7-C8-O9 -9°; C7-C8-C10-C11 179°  3.05
4          C1-C2-C4-O5 -14°; C2-C4-C6-C7 -165°; C4-C6-C7-C8 65°; C6-C7-C8-O9 6°; C7-C8-C10-C11 -180°  4.86
5          C1-C2-C4-O5 0°; C2-C4-C6-C7 -180°; C4-C6-C7-C8 180°; C6-C7-C8-O9 0°; C7-C8-C10-C11 0°      7.39